**Bond strengths of CSCNC(=O)OCC(C)(C)C (computed, gas phase, 298.15 K, machine-learned potential, ±2 kJ/mol)**

{"bond": "C-S", "radicals_formed": "[CH3] + CC(C)(C)COC(=O)NC[S]", "bond_dissociation_enthalpy_kj_per_mol": 315}
{"bond": "C-S", "radicals_formed": "C[S] + [CH2]NC(=O)OCC(C)(C)C", "bond_dissociation_enthalpy_kj_per_mol": 285}
{"bond": "C-N", "radicals_formed": "[CH2]SC + CC(C)(C)COC([NH])=O", "bond_dissociation_enthalpy_kj_per_mol": 374}
{"bond": "C-N", "radicals_formed": "CSC[NH] + CC(C)(C)CO[C]=O", "bond_dissociation_enthalpy_kj_per_mol": 425}
{"bond": "C-O", "radicals_formed": "CSCN[C]=O + CC(C)(C)C[O]", "bond_dissociation_enthalpy_kj_per_mol": 414}
{"bond": "C-O", "radicals_formed": "CSCNC([O])=O + [CH2]C(C)(C)C", "bond_dissociation_enthalpy_kj_per_mol": 382}
{"bond": "C-C", "radicals_formed": "[CH2]OC(=O)NCSC + C[C](C)C", "bond_dissociation_enthalpy_kj_per_mol": 367}
{"bond": "C-C", "radicals_formed": "CSCNC(=O)OC[C](C)C + [CH3]", "bond_dissociation_enthalpy_kj_per_mol": 368}
{"bond": "C-H", "radicals_formed": "[CH2]SCNC(=O)OCC(C)(C)C + [H]", "bond_dissociation_enthalpy_kj_per_mol": 394}
{"bond": "C-H", "radicals_formed": "CS[CH]NC(=O)OCC(C)(C)C + [H]", "bond_dissociation_enthalpy_kj_per_mol": 386}
{"bond": "N-H", "radicals_formed": "CSC[N]C(=O)OCC(C)(C)C + [H]", "bond_dissociation_enthalpy_kj_per_mol": 451}
{"bond": "C-H", "radicals_formed": "CSCNC(=O)O[CH]C(C)(C)C + [H]", "bond_dissociation_enthalpy_kj_per_mol": 413}
{"bond": "C-H", "radicals_formed": "[CH2]C(C)(C)COC(=O)NCSC + [H]", "bond_dissociation_enthalpy_kj_per_mol": 430}